# Computed conformers (isolated molecules, atoms numbered as in the SMILES, hydrogens last, ±0.4 kJ/mol)

## CC(C)(C)/C=N/C(=O)CCC#N

conformer,shape,energy above the lowest (kJ/mol)
1,C1-C2-C5-N6 -120°; C5-N6-C7-O8 -49°; N6-C7-C9-C10 179°; C7-C9-C10-C11 180°,0.00
2,C1-C2-C5-N6 -123°; C5-N6-C7-O8 55°; N6-C7-C9-C10 28°; C7-C9-C10-C11 59°,0.78
3,C1-C2-C5-N6 121°; C5-N6-C7-O8 51°; N6-C7-C9-C10 166°; C7-C9-C10-C11 -70°,0.86
4,C1-C2-C5-N6 -125°; C5-N6-C7-O8 -55°; N6-C7-C9-C10 -166°; C7-C9-C10-C11 69°,0.92

## CC(C)(C)/C=N\C(=O)CCC#N

conformer,shape,energy above the lowest (kJ/mol)
1,C1-C2-C5-N6 29°; C5-N6-C7-O8 74°; N6-C7-C9-C10 174°; C7-C9-C10-C11 -73°,0.00
2,C1-C2-C5-N6 34°; C5-N6-C7-O8 75°; N6-C7-C9-C10 177°; C7-C9-C10-C11 -72°,0.03
3,C1-C2-C5-N6 139°; C5-N6-C7-O8 75°; N6-C7-C9-C10 -4°; C7-C9-C10-C11 70°,0.96
4,C1-C2-C5-N6 86°; C5-N6-C7-O8 -75°; N6-C7-C9-C10 -177°; C7-C9-C10-C11 -179°,1.26